Calculated enthalpies of isomers (isolated molecules, 298.15 K)

C14H15N5O2S (±0.014 eV):

isomer: relative enthalpy (eV)
C#Cc1nc(OC(=O)[C@@H]2CN[C@H](C)SC2)nc(C#N)c1CN: 0.000
C#Cc1nc(OC(=O)[C@@H]2CN[C@@H](C)SC2)nc(C#N)c1CN: 0.027

C6H9NO4 (±0.02 eV):

C=C(C)N(C(=O)O)C(=O)OC: 0.000
COC(=O)[C@@H](C=O)CC(N)=O: 0.078
C=C[C@@H](O)C(=O)OCC(N)=O: 0.619
COC(=O)CN(C=O)CC=O: 0.799
CCCC(=O)C(=O)C[N+](=O)[O-]: 3.638

C14H20N4O3 (±0.04 eV):

COC(=O)[C@@]1(CN)CCCC[C@@H]1C(=O)Nc1ncccn1: 0.000
COC(=O)[C@@H]1CCCN[C@H]1CCc1ccc(C(N)=O)nn1: 0.797
C=C[C@@]1(OCc2cncnn2)CC[C@H](C(=O)O)[C@@H](CN)C1: 2.265

C2H9NOSi2 (±0.013 eV):

NC(=O)[SiH2]C[SiH3]: 0.000
O=N[C@@H]([SiH3])C[SiH3]: 3.109

C6H8N2O2 (±0.009 eV):

COC[C@@H]1C(=O)N[C@H]1C#N: 0.000
COC[C@@H]1C(=O)N[C@@H]1C#N: 0.028

C8H12O3 (±0.009 eV):

O=C[C@@H]1CCCC[C@H]1C(=O)O: 0.000
O=C[C@@H]1CCCC[C@@H]1C(=O)O: 0.067

C5H8BrNO3 (±0.009 eV):

COCCC(=O)O/N=C\Br: 0.000
COCCC(=O)O/N=C/Br: 0.118

C7H14FN (±0.018 eV):

CC[C@@H]1CCC[C@@H](F)N1: 0.000
NCC[C@@H](F)C1CCC1: 1.207
C=CC[C@@H](F)CN(C)C: 1.537
CN(C)C[C@@H](F)C1CC1: 1.806